Conformers of CC(=O)[SiH2]COC(F)(F)F (calculated, gas phase, atoms numbered as in the SMILES, hydrogens last, ±0.4 kJ/mol)

conformer: shape | energy above the lowest (kJ/mol)
1: C1-C2-Si4-C5 118°; C2-Si4-C5-O6 -62°; Si4-C5-O6-C7 179°; C5-O6-C7-F8 -59° | 0.0
2: C1-C2-Si4-C5 180°; C2-Si4-C5-O6 -180°; Si4-C5-O6-C7 -180°; C5-O6-C7-F8 -180° | 0.3
3: C1-C2-Si4-C5 0°; C2-Si4-C5-O6 60°; Si4-C5-O6-C7 -174°; C5-O6-C7-F8 62° | 1.8
4: C1-C2-Si4-C5 137°; C2-Si4-C5-O6 -93°; Si4-C5-O6-C7 74°; C5-O6-C7-F8 -61° | 3.1